**Computed reaction enthalpies from bond strengths (gas phase, 298.15 K, bond dissociation enthalpies in kJ/mol, machine-learned potential, ±2 kJ/mol)**

c1noc2c1CCC2 + chloromethane (CCl) → methane (C) + ClC1Cc2cnoc2C1
Broken: H-C in c1noc2c1CCC2 406.6, C-Cl in chloromethane (CCl) 349.7
Formed: H-C in methane (C) 438.0, C-Cl in ClC1Cc2cnoc2C1 340.9
ΔH = 756.3 - 778.9 = -22.6 kJ/mol